Calculated bonds broken and formed (gas phase, 298.15 K, bond dissociation enthalpies in kJ/mol, ±2 kJ/mol)

C=Cc1c[nH]c(NC(C)=O)n1 + C -> CNC(C)=O + C=Cc1c[nH]cn1; broken N-C in C=Cc1c[nH]c(NC(C)=O)n1 506, C-H in C 438; formed N-C in CNC(C)=O 394, C-H in C=Cc1c[nH]cn1 487; ΔH 944 - 881 = 63 kJ/mol